## Vibrations (calculated, isolated molecules, harmonic)

### C[S@](=O)C[C@](N)(O)CO, C4H11NO3S

Frequencies (harmonic, cm-1): 49, 117, 151, 200, 215, 246, 267, 300, 318, 356, 382, 402, 433, 510, 538, 580, 708, 753, 793, 816, 872, 877, 952, 962, 982, 1025, 1063, 1109, 1117, 1150, 1194, 1267, 1278, 1339, 1342, 1393, 1423, 1448, 1457, 1470, 1475, 1497, 1672, 3037, 3047, 3050, 3105, 3114, 3154, 3160, 3501, 3585, 3593, 3706
Zero-point energy: 103.7 kcal/mol
Entropy at 298.15 K (vibrations below 60 cm^-1 counted as 60): 413.7 J/(mol K)
Rotational constants (GHz): 2.128, 1.054, 0.847

### C=C[C@]1(Br)CN[C@H]2[C@@H]3C[C@H](C)C[C@H](C)[C@H]3N[C@@H]2C1, C15H25BrN2

Frequencies (harmonic, cm-1): 37, 57, 92, 108, 117, 135, 156, 175, 213, 229, 237, 241, 251, 281, 299, 309, 337, 362, 381, 400, 411, 435, 449, 460, 501, 517, 542, 558, 582, 617, 664, 676, 799, 816, 842, 859, 863, 875, 905, 914, 940, 946, 952, 981, 1000, 1010, 1019, 1027, 1045, 1060, 1076, 1086, 1089, 1110, 1126, 1139, 1148, 1170, 1177, 1179, 1190, 1202, 1217, 1221, 1238, 1257, 1268, 1287, 1298, 1302, 1313, 1317, 1332, 1340, 1357, 1361, 1369, 1380, 1386, 1388, 1398, 1401, 1406, 1413, 1419, 1440, 1456, 1458, 1474, 1484, 1489, 1492, 1496, 1502, 1505, 1506, 1512, 1683, 2935, 2972, 2987, 2990, 3000, 3006, 3011, 3018, 3020, 3023, 3024, 3025, 3055, 3071, 3085, 3094, 3098, 3104, 3106, 3115, 3153, 3164, 3248, 3486, 3535
Zero-point energy: 241.4 kcal/mol
Entropy at 298.15 K (vibrations below 60 cm^-1 counted as 60): 556.6 J/(mol K)
Rotational constants (GHz): 0.681, 0.161, 0.153

### C=C[C@]1(Br)CN[C@H]2[C@@H]3C[C@@H](C)C[C@@H](C)[C@H]3N[C@@H]2C1, C15H25BrN2

Frequencies (harmonic, cm-1): 34, 55, 88, 96, 115, 133, 156, 164, 205, 222, 235, 254, 258, 275, 287, 318, 344, 366, 386, 398, 428, 432, 448, 480, 496, 524, 542, 582, 597, 634, 660, 675, 796, 806, 831, 848, 875, 879, 903, 911, 939, 943, 955, 983, 985, 1007, 1018, 1020, 1024, 1063, 1078, 1095, 1107, 1108, 1133, 1138, 1148, 1151, 1170, 1177, 1183, 1205, 1214, 1222, 1229, 1256, 1271, 1285, 1303, 1314, 1316, 1320, 1332, 1346, 1359, 1364, 1371, 1374, 1381, 1386, 1392, 1402, 1407, 1413, 1416, 1434, 1455, 1464, 1474, 1489, 1490, 1491, 1495, 1499, 1504, 1506, 1507, 1683, 2967, 2990, 3002, 3003, 3007, 3016, 3019, 3022, 3024, 3025, 3026, 3030, 3067, 3073, 3089, 3095, 3098, 3103, 3106, 3134, 3154, 3164, 3249, 3490, 3526
Zero-point energy: 241.6 kcal/mol
Entropy at 298.15 K (vibrations below 60 cm^-1 counted as 60): 557.5 J/(mol K)
Rotational constants (GHz): 0.687, 0.167, 0.163

### C=C[C@](Cl)(CC#N)c1cncc(B(O)OC(C)(C)CC)n1, C14H19BClN3O2

Frequencies (harmonic, cm-1): 8, 22, 42, 49, 69, 81, 89, 103, 110, 126, 149, 164, 174, 195, 221, 235, 249, 252, 284, 287, 290, 311, 324, 366, 372, 382, 405, 424, 434, 448, 464, 482, 516, 559, 609, 637, 648, 668, 696, 706, 730, 755, 785, 790, 853, 907, 926, 944, 949, 951, 962, 987, 992, 1010, 1012, 1017, 1023, 1037, 1072, 1088, 1090, 1102, 1149, 1178, 1197, 1203, 1220, 1242, 1256, 1284, 1304, 1331, 1335, 1354, 1372, 1386, 1406, 1415, 1420, 1434, 1451, 1456, 1458, 1479, 1486, 1490, 1503, 1507, 1513, 1517, 1528, 1580, 1618, 1684, 2302, 3035, 3042, 3046, 3049, 3074, 3078, 3117, 3119, 3125, 3128, 3128, 3141, 3148, 3156, 3170, 3189, 3196, 3250, 3786
Zero-point energy: 201.1 kcal/mol
Entropy at 298.15 K (vibrations below 60 cm^-1 counted as 60): 652.6 J/(mol K)
Rotational constants (GHz): 0.564, 0.142, 0.131